Computed conformers (gas phase, atoms numbered as in the SMILES, hydrogens last, ±0.004 eV)

CC[C@]1(/C=N/O)CCCO[C@@H]2CCCN[C@@H]21:

conformer: shape, energy above the lowest (eV)
1: C1-C2-C3-C4 64°; C2-C3-C4-N5 -118°; C4-N5-O6-H23 -179°, 0.000
2: C1-C2-C3-C4 63°; C2-C3-C4-N5 29°; C4-N5-O6-H23 177°, 0.055
3: C1-C2-C3-C4 59°; C2-C3-C4-N5 142°; C4-N5-O6-H23 179°; hydrogen bond N15-H···N5 2.16 Å, 0.093
4: C1-C2-C3-C4 61°; C2-C3-C4-N5 -136°; C4-N5-O6-H23 -179°, 0.117

CC[C@]1(/C=N\O)CCCO[C@H]2CCCN[C@H]21:

1: C1-C2-C3-C4 51°; C2-C3-C4-N5 57°; C4-N5-O6-H23 -180°; O10 on C11 axial; C3 on C16 equatorial, 0.000
2: C1-C2-C3-C4 60°; C2-C3-C4-N5 -148°; C4-N5-O6-H23 179°; O10 on C11 axial; C3 on C16 equatorial, 0.087
3: C1-C2-C3-C4 -57°; C2-C3-C4-N5 -63°; C4-N5-O6-H23 -180°; O10 on C11 axial; C3 on C16 equatorial, 0.094
4: C1-C2-C3-C4 -173°; C2-C3-C4-N5 -67°; C4-N5-O6-H23 -180°, 0.115
5: C1-C2-C3-C4 -176°; C2-C3-C4-N5 -68°; C4-N5-O6-H23 -180°, 0.117

C[C@H]1Cc2c(nnc3ncncc23)[C@@H]1NO:

1: C5-C14-N15-O16 -53°; C14-N15-O16-H27 -131°, 0.000
2: C5-C14-N15-O16 170°; C14-N15-O16-H27 130°, 0.004
3: C5-C14-N15-O16 -51°; C14-N15-O16-H27 -130°, 0.015
4: C5-C14-N15-O16 164°; C14-N15-O16-H27 131°, 0.024
5: C5-C14-N15-O16 69°; C14-N15-O16-H27 -55°; hydrogen bond O16-H···N6 2.13 Å, 0.047

CP(C)[C@@H]1CC[C@H](C(=O)O)CC1:

1: C1-P2-C4-C5 -169°; C6-C7-C8-O9 10°; C7-C8-O10-H25 -178°; P2 on C4 equatorial; C8 on C7 axial, 0.000
2: C1-P2-C4-C5 -55°; C6-C7-C8-O9 -129°; C7-C8-O10-H25 178°; P2 on C4 equatorial; C8 on C7 axial, 0.033
3: C1-P2-C4-C5 101°; C6-C7-C8-O9 -102°; C7-C8-O10-H25 -177°; P2 on C4 axial; C8 on C7 equatorial, 0.143

CP(C)[C@@H]1CC[C@@H](C(=O)O)CC1:

1: C1-P2-C4-C5 -168°; C6-C7-C8-O9 105°; C7-C8-O10-H25 178°; P2 on C4 equatorial; C8 on C7 equatorial, 0.000
2: C1-P2-C4-C5 -169°; C6-C7-C8-O9 -117°; C7-C8-O10-H25 -180°; P2 on C4 equatorial; C8 on C7 equatorial, 0.029
3: C1-P2-C4-C5 46°; C6-C7-C8-O9 14°; C7-C8-O10-H25 -178°; P2 on C4 equatorial; C8 on C7 equatorial, 0.045
4: C1-P2-C4-C5 46°; C6-C7-C8-O9 -119°; C7-C8-O10-H25 180°; P2 on C4 equatorial; C8 on C7 equatorial, 0.072

C1CC[C@H]2NCO[C@@H]3CCCN[C@]23CC1:

1: C3 on C4 equatorial; C9 on C8 axial; N12 on C13 equatorial; C14 on C13 axial; O7 on C8 equatorial; C14 on C13 equatorial; C4 on C13 axial, 0.000
2: differs in other angles, 0.067
3: differs in other angles, 0.097
4: differs in other angles, 0.176